Geometry (calculated, gas phase, Å, at the energy minimum)

22
C7H11N3O
C -1.0716 1.4972 -0.4323
H 0.0212 -1.9617 -1.4053
H 0.7985 0.4243 2.5038
N 0.9037 -1.0232 1.0103
N -0.2758 0.8738 0.4269
H -2.0830 -0.0458 -3.4627
C 1.5072 -2.2837 0.6391
H -1.4631 3.0369 0.9892
H -0.7811 3.5984 -0.5377
H -2.4709 3.1058 -0.4841
H 2.2113 -2.1792 -0.1921
H 1.8252 -0.9762 2.8640
H 2.0418 -2.6789 1.4978
C 1.5162 -0.2752 2.0926
H 2.3902 0.2891 1.7549
C -0.2818 -0.9779 -1.0927
N -1.5231 1.0106 -1.5940
C 0.1168 -0.3770 0.1088
C -1.4819 2.8948 -0.0871
H 0.7434 -3.0061 0.3563
O -1.5337 -0.7297 -3.0618
C -1.1099 -0.2163 -1.8941

Structure: Cc1nc(O)cc(N(C)C)n1

20
C10H7ClN2
C -0.0169 0.4269 -0.2216
H -1.4681 -1.9304 0.0564
N 0.9184 -2.9074 2.1966
C 1.6614 -1.8024 2.0796
C -1.5635 1.8158 -1.4547
H 1.5871 3.0395 -1.6726
C -1.3138 0.7057 -0.6582
N 1.4067 -0.7348 1.3369
H 2.0221 1.0684 -0.2340
H -2.5724 2.0279 -1.7781
C -0.5700 -1.8637 0.6480
C 0.2740 -0.7562 0.6143
H 2.5725 -1.7823 2.6619
H -0.7141 3.5187 -2.4482
Cl -1.1799 -4.3160 1.5640
C -0.1835 -2.9099 1.4708
H -2.1380 0.0735 -0.3590
C 1.0243 1.2832 -0.5863
C -0.5197 2.6561 -1.8267
C 0.7734 2.3876 -1.3891

Structure: Clc1cc(-c2ccccc2)ncn1

20
C10H7FN2
H -1.7603 -3.1913 0.7826
C 0.6341 0.7560 0.2650
C 1.4333 2.8789 0.0990
C 1.6249 0.4698 1.1983
F 3.4380 1.3051 2.4007
C -1.0114 -0.0885 -1.3907
C -1.5461 -2.3282 0.1689
C -1.9221 -1.0400 -1.8289
H 1.7574 -0.5020 1.6445
H -2.9025 -2.9006 -1.3931
C 2.4743 1.5158 1.5130
C -2.1909 -2.1624 -1.0520
N 0.5466 1.9780 -0.2929
H -2.4229 -0.9059 -2.7772
H -0.8006 0.7910 -1.9805
N 2.4134 2.7163 0.9963
H -0.1491 -1.5132 1.5658
C -0.6283 -1.3817 0.6057
C -0.3492 -0.2563 -0.1727
H 1.3613 3.8591 -0.3519

Structure: Fc1cc(-c2ccccc2)ncn1

13
C5HBrF4N2
H -1.1818 0.1869 -1.7215
C -0.7711 0.3687 -0.7431
F 0.6858 -2.6875 -0.2524
C 0.2364 -0.3881 -0.1860
C -1.2189 1.4017 0.0739
N 0.7498 -0.1642 1.0276
C 0.8531 -1.5556 -0.9275
N -0.7523 1.6644 1.2663
F -2.1836 2.1861 -0.3645
F 2.1558 -1.3664 -1.1061
F 0.2908 -1.7065 -2.1291
Br 0.9144 1.2079 3.3838
C 0.2216 0.8525 1.6785

Structure: Fc1cc(C(F)(F)F)nc(Br)n1